Enthalpies of isomers (computed, gas phase, 298.15 K, ±1.7 kJ/mol)

C21H34N2

{"isomer": "C(#C[C@]12CCCC[C@@H]1C[C@H]1CCCN[C@@H]1CCC2)[C@@H]1CCNC1", "enthalpy_above_the_lowest_of_these_kj_per_mol": 0}
{"isomer": "C(#C[C@]12CCCC[C@H]1C[C@@H]1CCCN[C@H]1CCC2)[C@@H]1CCNC1", "enthalpy_above_the_lowest_of_these_kj_per_mol": 0}
{"isomer": "C(#C[C@]12CCCC[C@@H]1C[C@H]1CCCN[C@H]1CCC2)[C@H]1CCNC1", "enthalpy_above_the_lowest_of_these_kj_per_mol": 7}
{"isomer": "C(#C[C@]12CCCC[C@H]1C[C@H]1CCCN[C@@H]1CCC2)[C@H]1CCNC1", "enthalpy_above_the_lowest_of_these_kj_per_mol": 7}

C6H6F3NO

{"isomer": "N#C[C@H]1CO[C@H](C(F)(F)F)C1", "enthalpy_above_the_lowest_of_these_kj_per_mol": 0}
{"isomer": "N#C[C@H]1C[C@H](C(F)(F)F)CO1", "enthalpy_above_the_lowest_of_these_kj_per_mol": 4}
{"isomer": "C=C[C@H]1C(=O)N[C@@H]1C(F)(F)F", "enthalpy_above_the_lowest_of_these_kj_per_mol": 26}
{"isomer": "C#CCOC(=N)CC(F)(F)F", "enthalpy_above_the_lowest_of_these_kj_per_mol": 150}